**Bonds broken and formed, calculated (isolated molecules, 298.15 K, bond dissociation enthalpies in kcal/mol, ±0.5 kcal/mol)**

N#CC1CCN(C#N)C(=O)C1 + hydrogen chloride (Cl) -> N#CC1CCN(C#N)C(=O)C1Cl + hydrogen ([H][H]); broken C-H in N#CC1CCN(C#N)C(=O)C1 95.2, Cl-H in hydrogen chloride (Cl) 103.0; formed C-Cl in N#CC1CCN(C#N)C(=O)C1Cl 73.4, H-H in hydrogen ([H][H]) 104.1; ΔH 198.2 - 177.5 = 20.7 kcal/mol

[N-]=[N+]=NCCN + ammonia (N) -> hydrazine (NN) + CCN=[N+]=[N-]; broken N-C in [N-]=[N+]=NCCN 87.3, N-H in ammonia (N) 107.2; formed N-N in hydrazine (NN) 65.4, C-H in CCN=[N+]=[N-] 102.7; ΔH 194.5 - 168.1 = 26.4 kcal/mol

CC(C)(C)C(=N)COc1ccccc1 + methane (C) -> anisole (COc1ccccc1) + CC(=N)C(C)(C)C; broken O-C in CC(C)(C)C(=N)COc1ccccc1 58.1, C-H in methane (C) 104.7; formed O-C in anisole (COc1ccccc1) 65.0, C-H in CC(=N)C(C)(C)C 93.2; ΔH 162.8 - 158.2 = 4.6 kcal/mol

C#CCC(C)(C)N(C)C + hydrogen ([H][H]) -> methane (C) + C#CCC(C)N(C)C; broken C-C in C#CCC(C)(C)N(C)C 81.0, H-H in hydrogen ([H][H]) 104.1; formed C-H in methane (C) 104.7, C-H in C#CCC(C)N(C)C 92.1; ΔH 185.1 - 196.8 = -11.7 kcal/mol